Geometry and vibrations (computed, isolated molecules, Å, at the energy minimum):

CSc1ccc2nc(O)[nH]c2c1, C8H8N2OS

20
CSc1ccc2nc(O)[nH]c2c1
C -2.85 2.07 1.27
N 1.49 -1.81 -1.61
N 2.43 0.03 -0.73
H 0.95 1.61 1.21
C -1.34 -0.85 0.61
C 2.53 -1.03 -1.58
C 0.51 0.72 0.78
O 3.66 -1.18 -2.28
C -0.67 -1.63 -0.33
H -2.33 -1.15 0.94
H -2.35 2.71 0.55
H 3.55 -1.98 -2.80
S -1.66 1.26 2.35
H 3.13 0.72 -0.58
C -0.77 0.31 1.15
H -3.47 1.34 0.75
C 0.61 -1.23 -0.71
H -1.11 -2.52 -0.75
H -3.49 2.68 1.91
C 1.17 -0.07 -0.15

Harmonic vibrations (cm^-1): 25, 79, 150, 162, 212, 228, 289, 334, 369, 391, 413, 444, 452, 524, 566, 626, 703, 710, 731, 733, 768, 835, 866, 876, 940, 966, 975, 993, 1042, 1090, 1141, 1193, 1232, 1249, 1300, 1328, 1349, 1353, 1472, 1483, 1490, 1498, 1564, 1611, 1625, 1683, 3046, 3141, 3144, 3189, 3199, 3211, 3683, 3813
Zero-point energy: 397.7 kJ/mol
Entropy at 298.15 K (vibrations below 60 cm^-1 counted as 60): 425.3 J/(mol K)
Rotational constants (GHz): 2.638, 0.414, 0.377

CSc1ccc2nc(S(C)(=O)=O)[nH]c2c1, C9H10N2O2S2

25
CSc1ccc2nc(S(C)(=O)=O)[nH]c2c1
O 3.98 0.40 -0.28
H -2.30 1.86 -1.41
N 0.50 1.64 -1.05
H -0.61 -1.73 1.65
C -2.34 -0.79 0.75
N 1.25 0.02 0.32
H 4.34 1.91 -2.75
S 3.23 1.52 -0.77
C -0.98 -0.97 0.99
O 3.46 2.83 -0.25
C -0.57 0.92 -0.53
H 3.13 0.59 -2.93
C 1.54 1.06 -0.51
H -2.10 -2.36 3.28
C -1.94 1.09 -0.76
H 1.94 -0.55 0.78
C 3.33 1.58 -2.52
H -1.99 -3.53 1.93
C -0.12 -0.09 0.33
H -3.40 -3.54 3.01
C -2.66 -2.91 2.52
S -3.60 -1.79 1.47
C -2.80 0.23 -0.12
H 2.59 2.30 -2.87
H -3.87 0.33 -0.27

Harmonic vibrations (cm^-1): 29, 55, 61, 97, 130, 172, 205, 221, 244, 251, 279, 300, 330, 350, 393, 407, 435, 485, 524, 541, 555, 614, 626, 695, 712, 755, 768, 786, 824, 835, 843, 937, 969, 970, 976, 981, 993, 1000, 1085, 1148, 1154, 1194, 1252, 1303, 1305, 1354, 1356, 1360, 1383, 1427, 1454, 1462, 1466, 1477, 1495, 1519, 1531, 1612, 1664, 3043, 3063, 3132, 3150, 3170, 3183, 3184, 3214, 3216, 3649
Zero-point energy: 486.6 kJ/mol
Entropy at 298.15 K (vibrations below 60 cm^-1 counted as 60): 500.0 J/(mol K)
Rotational constants (GHz): 1.482, 0.213, 0.194

CSc1nc2ccc(C(N)=O)cc2[nH]1, C9H9N3OS

23
CSc1nc2ccc(C(N)=O)cc2[nH]1
S 0.44 -2.48 3.29
C -0.37 -0.66 0.01
O 1.76 3.54 -1.68
H -0.99 3.04 -3.09
H -1.00 0.96 -2.86
C 0.35 1.66 -1.33
H 0.17 4.27 -3.39
C -0.67 -3.82 2.84
C 0.95 1.40 -0.10
H 1.61 0.04 2.41
H -1.65 -1.10 -1.66
C -0.58 0.76 -1.88
H -1.68 -3.44 2.72
N -0.04 3.35 -3.03
N -0.56 -1.74 0.87
C 0.57 0.24 0.55
H -0.63 -4.53 3.67
H -0.34 -4.29 1.92
H 1.67 2.10 0.30
N 0.94 -0.32 1.76
C 0.24 -1.49 1.88
C -0.95 -0.40 -1.22
C 0.76 2.93 -2.01

Harmonic vibrations (cm^-1): 44, 53, 84, 121, 140, 166, 189, 264, 281, 328, 337, 382, 413, 433, 444, 472, 521, 543, 600, 624, 638, 694, 738, 749, 758, 784, 840, 843, 911, 952, 963, 980, 989, 1006, 1096, 1107, 1149, 1184, 1244, 1291, 1308, 1360, 1368, 1382, 1420, 1464, 1479, 1485, 1498, 1541, 1625, 1630, 1673, 1751, 3068, 3169, 3175, 3190, 3210, 3213, 3600, 3672, 3732
Zero-point energy: 456.8 kJ/mol
Entropy at 298.15 K (vibrations below 60 cm^-1 counted as 60): 470.5 J/(mol K)
Rotational constants (GHz): 2.236, 0.273, 0.244

CSc1nc2ccc(CO)cc2[nH]1, C9H10N2OS

23
CSc1nc2ccc(CO)cc2[nH]1
C -3.84 2.74 -0.26
H 0.48 -2.57 -0.39
C -0.12 0.75 0.27
S -3.86 0.97 -0.58
H -3.15 3.23 -0.92
H 2.94 -2.81 1.18
C 2.16 0.20 0.66
H 1.35 2.18 0.94
H -4.86 3.08 -0.45
C -0.34 -0.58 -0.10
H 3.17 0.49 0.94
C -2.18 0.63 -0.25
C 1.16 1.16 0.66
C 1.93 -1.13 0.29
H -2.20 -1.43 -0.75
C 3.05 -2.13 0.33
N -1.29 1.49 0.16
H 3.12 -2.42 -1.59
N -1.68 -0.63 -0.43
H -3.56 2.92 0.77
O 3.09 -2.98 -0.81
C 0.66 -1.55 -0.10
H 4.00 -1.61 0.45

Harmonic vibrations (cm^-1): 29, 49, 84, 128, 146, 166, 213, 258, 298, 313, 360, 368, 399, 428, 463, 509, 562, 634, 644, 692, 739, 766, 789, 830, 850, 881, 957, 964, 980, 989, 1000, 1005, 1062, 1142, 1155, 1198, 1209, 1245, 1299, 1308, 1350, 1360, 1388, 1416, 1429, 1464, 1479, 1484, 1503, 1515, 1544, 1632, 1675, 3024, 3067, 3086, 3168, 3174, 3175, 3192, 3209, 3673, 3832
Zero-point energy: 472.2 kJ/mol
Entropy at 298.15 K (vibrations below 60 cm^-1 counted as 60): 460.9 J/(mol K)
Rotational constants (GHz): 2.283, 0.326, 0.290

CSc1nc2ccc(NC(C)=O)cc2[nH]1, C10H11N3OS

26
CSc1nc2ccc(NC(C)=O)cc2[nH]1
H 2.63 4.49 1.39
O 0.85 2.20 2.92
C -1.60 -2.51 -0.48
H -3.15 -5.37 -2.10
C 0.78 1.24 0.16
C 0.92 1.08 -1.23
N 1.43 2.36 0.72
C -0.53 -0.71 0.22
H 1.96 2.92 0.08
H 3.16 3.69 2.88
H -1.55 -4.63 -2.39
C 0.33 0.02 -1.91
S -2.58 -3.95 -0.33
H 0.45 -0.09 -2.98
N -1.09 -2.03 -1.58
C 0.04 0.34 0.92
H -0.07 0.47 1.98
C 1.44 2.77 2.03
H -3.02 -3.68 -2.67
H 1.50 1.81 -1.79
H 1.71 4.69 2.89
N -1.31 -1.77 0.64
C 2.29 3.99 2.29
C -2.57 -4.45 -2.06
C -0.40 -0.89 -1.17
H -1.61 -1.97 1.58

Harmonic vibrations (cm^-1): 32, 40, 48, 68, 103, 111, 152, 163, 217, 265, 278, 306, 356, 387, 414, 428, 439, 504, 517, 545, 610, 641, 648, 664, 691, 741, 766, 810, 815, 863, 891, 949, 970, 972, 984, 988, 1005, 1026, 1057, 1146, 1164, 1204, 1243, 1267, 1306, 1320, 1360, 1371, 1407, 1422, 1463, 1478, 1480, 1484, 1497, 1501, 1551, 1565, 1644, 1676, 1750, 3057, 3066, 3138, 3153, 3167, 3168, 3173, 3211, 3251, 3649, 3673
Zero-point energy: 529.2 kJ/mol
Entropy at 298.15 K (vibrations below 60 cm^-1 counted as 60): 508.5 J/(mol K)
Rotational constants (GHz): 1.804, 0.224, 0.200

CSc1nc2ccc(OC(C)=O)cc2[nH]1, C10H10N2O2S

25
CSc1nc2ccc(OC(C)=O)cc2[nH]1
H -5.44 -2.66 -2.03
C 4.51 1.58 1.91
H 0.99 -0.61 1.83
O 2.34 1.57 1.04
H -4.86 -0.99 -1.76
H 5.36 0.94 2.12
H 4.14 2.05 2.82
C -4.57 -2.02 -1.92
H -1.38 -2.25 1.26
C 1.21 1.01 0.43
C 0.73 1.69 -0.69
H -0.81 1.78 -2.19
C -0.57 -0.51 0.31
H 1.27 2.56 -1.04
C 0.59 -0.10 0.97
O 3.47 -0.39 1.01
C -2.41 -1.47 -0.43
N -2.24 -0.48 -1.26
H 4.81 2.38 1.23
H -3.93 -2.09 -2.79
C -1.08 0.15 -0.82
S -3.70 -2.64 -0.47
C -0.42 1.27 -1.33
N -1.44 -1.55 0.54
C 3.42 0.77 1.27

Harmonic vibrations (cm^-1): 27, 42, 60, 72, 90, 119, 148, 157, 221, 258, 285, 304, 372, 392, 401, 425, 441, 507, 543, 595, 615, 642, 681, 691, 739, 762, 792, 831, 846, 859, 927, 957, 972, 982, 989, 1005, 1031, 1070, 1129, 1157, 1195, 1243, 1255, 1294, 1316, 1360, 1368, 1409, 1418, 1464, 1480, 1481, 1487, 1488, 1503, 1540, 1643, 1675, 1820, 3066, 3067, 3140, 3168, 3173, 3182, 3203, 3217, 3224, 3672
Zero-point energy: 494.6 kJ/mol
Entropy at 298.15 K (vibrations below 60 cm^-1 counted as 60): 506.4 J/(mol K)
Rotational constants (GHz): 1.875, 0.227, 0.208